Reaction enthalpies from bond strengths, computed (isolated molecules, 298.15 K, bond dissociation enthalpies in kJ/mol, ±1.9 kJ/mol)

CCC(=O)SC + C (methane) -> CSC(=O)C(C)C + [H][H] (hydrogen)
Broken: C-H in CCC(=O)SC 384.0, C-H in C (methane) 438.0
Formed: C-C in CSC(=O)C(C)C 340.5, H-H in [H][H] (hydrogen) 435.4
ΔH = 822.0 - 775.9 = 46.1 kJ/mol

C=CCC(Cl)CCC + [H][H] (hydrogen) -> CC (ethane) + C=CCC(C)Cl
Broken: C-C in C=CCC(Cl)CCC 371.6, H-H in [H][H] (hydrogen) 435.4
Formed: C-H in CC (ethane) 422.8, C-H in C=CCC(C)Cl 425.4
ΔH = 807.0 - 848.2 = -41.2 kJ/mol

CP(CC(=O)O)c1nncc2ncc(Cl)nc12 + Cl (hydrogen chloride) -> O=C(O)Cl + CP(C)c1nncc2ncc(Cl)nc12
Broken: C-C in CP(CC(=O)O)c1nncc2ncc(Cl)nc12 378.6, Cl-H in Cl (hydrogen chloride) 431.1
Formed: C-Cl in O=C(O)Cl 352.0, C-H in CP(C)c1nncc2ncc(Cl)nc12 410.3
ΔH = 809.7 - 762.3 = 47.4 kJ/mol